**Reaction thermochemistry (computed, gas phase, 298.15 K, from a machine-learned potential, ±0.9 kcal/mol)**

reaction: heat of reaction (kcal/mol) | Gibbs energy of reaction (kcal/mol)
OCc1ccnc(Cc2ccccc2)n1 + ClCl = OCc1ccnc(Cc2ccccc2Cl)n1 + Cl: -29.3 | -28.4
CC(=O)NCNC(=O)c1cccc(CO)c1 + ClCl = CC(=O)NCNC(=O)c1cccc(C(O)Cl)c1 + Cl: -32.8 | -31.7
CC(C)C1CCCCO1 + ClCl = CC(C)C1OCCCC1Cl + Cl: -30.9 | -29.9